# Conformers, calculated (isolated molecules, atoms numbered as in the SMILES, hydrogens last, machine-learned potential, ±0.004 eV)

## FCc1cc(C2CCC2)on1

| conformer | shape | energy above the lowest (eV) |
| --- | --- | --- |
| 1 | F1-C2-C3-C4 -51°; C4-C5-C6-C7 105° | 0.000 |
| 2 | F1-C2-C3-C4 0°; C4-C5-C6-C7 -127° | 0.016 |
| 3 | F1-C2-C3-C4 55°; C4-C5-C6-C7 -3° | 0.027 |
| 4 | F1-C2-C3-C4 2°; C4-C5-C6-C7 -53° | 0.051 |
| 5 | F1-C2-C3-C4 54°; C4-C5-C6-C7 -64° | 0.051 |

## Fc1cc(C2CCC2)no1

| conformer | shape | energy above the lowest (eV) |
| --- | --- | --- |
| 1 | C3-C4-C5-C6 -53° | 0.000 |
| 2 | C3-C4-C5-C6 -74° | 0.014 |
| 3 | C3-C4-C5-C6 129° | 0.038 |
| 4 | C3-C4-C5-C6 -169° | 0.039 |
| 5 | C3-C4-C5-C6 49° | 0.050 |

## Fc1cc(S)no1

| conformer | shape | energy above the lowest (eV) |
| --- | --- | --- |
| 1 | C3-C4-S5-H9 180° | 0.000 |
| 2 | C3-C4-S5-H9 0° | 0.061 |

## N#CCc1cc(-c2ccc(N)cc2)no1

| conformer | shape | energy above the lowest (eV) |
| --- | --- | --- |
| 1 | C2-C3-C4-C5 0°; C5-C6-C7-C8 -8°; C9-C10-N11-H21 158° | 0.000 |
| 2 | C2-C3-C4-C5 -98°; C5-C6-C7-C8 -6°; C9-C10-N11-H21 -26° | 0.067 |

## N#CCc1cc(C(=O)O)no1

| conformer | shape | energy above the lowest (eV) |
| --- | --- | --- |
| 1 | C2-C3-C4-C5 -111°; C5-C6-C7-O8 -1°; C6-C7-O9-H15 0°; hydrogen bond O9-H···N10 2.14 Å | 0.000 |
| 2 | C2-C3-C4-C5 -1°; C5-C6-C7-O8 -179°; C6-C7-O9-H15 -180° | 0.001 |
| 3 | C2-C3-C4-C5 -73°; C5-C6-C7-O8 -1°; C6-C7-O9-H15 -180° | 0.015 |
| 4 | C2-C3-C4-C5 -3°; C5-C6-C7-O8 -151°; C6-C7-O9-H15 7° | 0.280 |

## N#CCc1cc(CC(=O)O)no1

| conformer | shape | energy above the lowest (eV) |
| --- | --- | --- |
| 1 | C2-C3-C4-C5 4°; C5-C6-C7-C8 55°; C6-C7-C8-O9 -7°; C7-C8-O10-H18 179° | 0.000 |
| 2 | C2-C3-C4-C5 -2°; C5-C6-C7-C8 62°; C6-C7-C8-O9 123°; C7-C8-O10-H18 -180° | 0.038 |
| 3 | C2-C3-C4-C5 109°; C5-C6-C7-C8 50°; C6-C7-C8-O9 -15°; C7-C8-O10-H18 178° | 0.043 |
| 4 | C2-C3-C4-C5 -76°; C5-C6-C7-C8 -50°; C6-C7-C8-O9 11°; C7-C8-O10-H18 -178° | 0.052 |